## Bond dissociation enthalpy by substituent (calculated, isolated molecules, 298.15 K, from a machine-learned potential, ±0.5 kcal/mol)

substituent	molecule	product	bond dissociation enthalpy (kcal/mol)
hydroxymethyl	NCC(N)C(=O)NCCO	NCC(N)C(=O)[N]CCO + [H]	110.3
methyl	CCNC(=O)C(N)CN	CC[N]C(=O)C(N)CN + [H]	110.3
amino	NCNC(=O)C(N)CN	NC[N]C(=O)C(N)CN + [H]	111.9
methylsulfonyl	CS(=O)(=O)CNC(=O)C(N)CN	CS(=O)(=O)C[N]C(=O)C(N)CN + [H]	112.5
fluoro	NCC(N)C(=O)NCF	NCC(N)C(=O)[N]CF + [H]	112.7
chloro	NCC(N)C(=O)NCCl	NCC(N)C(=O)[N]CCl + [H]	114.5
H	CNC(=O)C(N)CN	C[N]C(=O)C(N)CN + [H]	111.8
aminomethyl	NCCNC(=O)C(N)CN	NCC[N]C(=O)C(N)CN + [H]	110.9
phenyl	NCC(N)C(=O)NCc1ccccc1	NCC(N)C(=O)[N]Cc1ccccc1 + [H]	109.5
methoxy	COCNC(=O)C(N)CN	COC[N]C(=O)C(N)CN + [H]	114.0
ethyl	CCCNC(=O)C(N)CN	CCC[N]C(=O)C(N)CN + [H]	110.9
methylthio	CSCNC(=O)C(N)CN	CSC[N]C(=O)C(N)CN + [H]	110.6